Computed bond lengths and angles (gas phase, atoms numbered as in the SMILES, hydrogens last):

N#C/C=C/[C@H]1CCCS[C@@H]1C(F)(F)C#N

bond: length (Å)
- N1#C2: 1.158
- C2-C3: 1.430
- C3=C4: 1.337
- C4-C5: 1.499
- C5-C6: 1.538
- C6-C7: 1.524
- C7-C8: 1.518
- C8-S9: 1.814
- S9-C10: 1.810
- C10-C11: 1.527
- C11-F12: 1.358
- C11-F13: 1.349
- C11-C14: 1.483
- C14#N15: 1.155
- C10-C5: 1.541
- C3-H16: 1.082
- C4-H17: 1.084
- C5-H18: 1.092
- C6-H19: 1.090
- C6-H20: 1.092
- C7-H21: 1.091
- C7-H22: 1.091
- C8-H23: 1.089
- C8-H24: 1.088
- C10-H25: 1.093

angle: value (degrees)
- N1-C2-C3: 179.1
- C2-C3-C4: 121.9
- C3-C4-C5: 122.8
- C4-C5-C6: 111.0
- C4-C5-C10: 108.7
- C6-C5-C10: 114.0
- C5-C6-C7: 114.0
- C6-C7-C8: 112.0
- C7-C8-S9: 113.0
- C8-S9-C10: 102.0
- S9-C10-C11: 112.0
- S9-C10-C5: 114.5
- C11-C10-C5: 114.2
- C10-C11-F12: 109.6

N#C/C=C/[C@H]1CN[C@H]2CCCCC[C@H]2C1

bond: length (Å)
- N1#C2: 1.158
- C2-C3: 1.430
- C3=C4: 1.338
- C4-C5: 1.491
- C5-C6: 1.528
- C6-N7: 1.457
- N7-C8: 1.470
- C8-C9: 1.538
- C9-C10: 1.527
- C10-C11: 1.534
- C11-C12: 1.529
- C12-C13: 1.529
- C13-C14: 1.530
- C14-C15: 1.529
- C15-C5: 1.534
- C14-C8: 1.536
- C3-H16: 1.082
- C4-H17: 1.086
- C5-H18: 1.093
- C6-H19: 1.090
- C6-H20: 1.101
- N7-H21: 1.012
- C8-H22: 1.094
- C9-H23: 1.091
- C9-H24: 1.094
- C10-H25: 1.092
- C10-H26: 1.092
- C11-H27: 1.093
- C11-H28: 1.091
- C12-H29: 1.093
- C12-H30: 1.091
- C13-H31: 1.094
- C13-H32: 1.093
- C14-H33: 1.094
- C15-H34: 1.092
- C15-H35: 1.094

angle: value (degrees)
- N1-C2-C3: 179.3
- C2-C3-C4: 122.0
- C3-C4-C5: 124.1
- C4-C5-C6: 110.7
- C4-C5-C15: 110.7
- C6-C5-C15: 109.9
- C5-C6-N7: 109.4
- C6-N7-C8: 112.8
- N7-C8-C9: 113.1
- N7-C8-C14: 106.4
- C9-C8-C14: 114.2
- C8-C9-C10: 115.4
- C9-C10-C11: 115.6
- C10-C11-C12: 115.2

N#C/C=C/[C@H]1CN[C@@H]2CCCCC[C@H]2C1

bond: length (Å)
- N1#C2: 1.159
- C2-C3: 1.430
- C3=C4: 1.338
- C4-C5: 1.495
- C5-C6: 1.527
- C6-N7: 1.452
- N7-C8: 1.464
- C8-C9: 1.528
- C9-C10: 1.527
- C10-C11: 1.531
- C11-C12: 1.528
- C12-C13: 1.527
- C13-C14: 1.529
- C14-C15: 1.531
- C15-C5: 1.519
- C14-C8: 1.533
- C3-H16: 1.080
- C4-H17: 1.085
- C5-H18: 1.095
- C6-H19: 1.091
- C6-H20: 1.102
- N7-H21: 1.011
- C8-H22: 1.106
- C9-H23: 1.093
- C9-H24: 1.092
- C10-H25: 1.092
- C10-H26: 1.092
- C11-H27: 1.091
- C11-H28: 1.093
- C12-H29: 1.093
- C12-H30: 1.091
- C13-H31: 1.093
- C13-H32: 1.096
- C14-H33: 1.096
- C15-H34: 1.096
- C15-H35: 1.093

angle: value (degrees)
- N1-C2-C3: 179.1
- C2-C3-C4: 121.6
- C3-C4-C5: 125.5
- C4-C5-C6: 110.2
- C4-C5-C15: 114.7
- C6-C5-C15: 108.5
- C5-C6-N7: 108.7
- C6-N7-C8: 113.8
- N7-C8-C9: 107.4
- N7-C8-C14: 108.1
- C9-C8-C14: 112.4
- C8-C9-C10: 116.3
- C9-C10-C11: 115.7
- C10-C11-C12: 114.9

N#C/C=C\[C@H]1CN[C@H]2CCCCC[C@@H]2C1

bond: length (Å)
- N1#C2: 1.159
- C2-C3: 1.431
- C3=C4: 1.340
- C4-C5: 1.493
- C5-C6: 1.539
- C6-N7: 1.453
- N7-C8: 1.464
- C8-C9: 1.525
- C9-C10: 1.530
- C10-C11: 1.530
- C11-C12: 1.530
- C12-C13: 1.530
- C13-C14: 1.529
- C14-C15: 1.529
- C15-C5: 1.535
- C14-C8: 1.533
- C3-H16: 1.080
- C4-H17: 1.084
- C5-H18: 1.092
- C6-H19: 1.093
- C6-H20: 1.090
- N7-H21: 1.013
- C8-H22: 1.099
- C9-H23: 1.096
- C9-H24: 1.090
- C10-H25: 1.091
- C10-H26: 1.093
- C11-H27: 1.092
- C11-H28: 1.092
- C12-H29: 1.093
- C12-H30: 1.091
- C13-H31: 1.095
- C13-H32: 1.093
- C14-H33: 1.098
- C15-H34: 1.092
- C15-H35: 1.095

angle: value (degrees)
- N1-C2-C3: 179.5
- C2-C3-C4: 122.4
- C3-C4-C5: 125.4
- C4-C5-C6: 111.0
- C4-C5-C15: 111.4
- C6-C5-C15: 108.9
- C5-C6-N7: 114.9
- C6-N7-C8: 112.9
- N7-C8-C9: 109.1
- N7-C8-C14: 112.1
- C9-C8-C14: 114.9
- C8-C9-C10: 113.4
- C9-C10-C11: 115.7
- C10-C11-C12: 115.6